**Calculated reaction thermochemistry (gas phase, 298.15 K, ±0.9 kcal/mol)**

{"reaction": "NCc1cnc(Cc2ccccc2)nc1 + O[N+](=O)[O-] → NCc1cnc(Cc2cccc([N+](=O)[O-])c2)nc1 + O", "type": "nitration of the aromatic ring with nitric acid", "heat_of_reaction_kcal_per_mol": -31.2, "delta_g_kcal_per_mol": -29.4, "log10_k": 21.6}
{"reaction": "NCc1cnc(Cc2ccccc2)nc1 + C → CN + Cc1cnc(Cc2ccccc2)nc1", "type": "exchange of groups with methane", "heat_of_reaction_kcal_per_mol": 3.8, "delta_g_kcal_per_mol": 1.3, "log10_k": -0.9}